## Calculated bond strengths (gas phase, 298.15 K, ±2 kJ/mol)

### COC(=O)CNC(=O)OC[N+](=O)[O-]

bond: radicals formed; bond dissociation enthalpy (kJ/mol)
N-H: COC(=O)C[N]C(=O)OC[N+](=O)[O-] + [H] (hydrogen atom); 465.3
C-N: COC(=O)C[NH] + O=[C]OC[N+](=O)[O-]; 445.2
C-O: C[O] (methoxy radical) + O=[C]CNC(=O)OC[N+](=O)[O-]; 429.9
C-H: [CH2]OC(=O)CNC(=O)OC[N+](=O)[O-] + [H] (hydrogen atom); 419.2
C-O: COC(=O)CN[C]=O + [O]C[N+](=O)[O-]; 416.9
C-H: COC(=O)CNC(=O)O[CH][N+](=O)[O-] + [H] (hydrogen atom); 416.9
C-N: [CH2]C(=O)OC + [NH]C(=O)OC[N+](=O)[O-]; 395.0
C-O: [CH3] (methyl radical) + [O]C(=O)CNC(=O)OC[N+](=O)[O-]; 379.4
C-O: COC(=O)CNC([O])=O + [CH2][N+](=O)[O-]; 372.3
C-C: CO[C]=O + [CH2]NC(=O)OC[N+](=O)[O-]; 368.2
C-H: COC(=O)[CH]NC(=O)OC[N+](=O)[O-] + [H] (hydrogen atom); 358.8
C-N: [CH2]OC(=O)NCC(=O)OC + O=[N+][O-]; 249.7

### COC(=O)CNC(=O)OCc1ccccc1

C-H: COC(=O)CNC(=O)OCc1[c]cccc1 + [H] (hydrogen atom); 471.7
C-H: COC(=O)CNC(=O)OCc1cc[c]cc1 + [H] (hydrogen atom); 471.5
C-H: COC(=O)CNC(=O)OCc1c[c]ccc1 + [H] (hydrogen atom); 471.2
N-H: COC(=O)C[N]C(=O)OCc1ccccc1 + [H] (hydrogen atom); 458.7
C-C: [CH2]OC(=O)NCC(=O)OC + [c]1ccccc1 (phenyl radical); 425.8
C-N: COC(=O)C[NH] + O=[C]OCc1ccccc1; 424.7
C-O: C[O] (methoxy radical) + O=[C]CNC(=O)OCc1ccccc1; 423.9
C-H: [CH2]OC(=O)CNC(=O)OCc1ccccc1 + [H] (hydrogen atom); 422.6
C-O: COC(=O)CN[C]=O + [O]Cc1ccccc1; 417.1
C-N: [CH2]C(=O)OC + [NH]C(=O)OCc1ccccc1; 386.2
C-O: [CH3] (methyl radical) + [O]C(=O)CNC(=O)OCc1ccccc1; 374.0
C-C: CO[C]=O + [CH2]NC(=O)OCc1ccccc1; 365.3
C-H: COC(=O)CNC(=O)O[CH]c1ccccc1 + [H] (hydrogen atom); 360.1
C-H: COC(=O)[CH]NC(=O)OCc1ccccc1 + [H] (hydrogen atom); 351.1
C-O: COC(=O)CNC([O])=O + [CH2]c1ccccc1 (benzyl radical); 322.4

### COC(=O)COC(=O)NCBr

N-H: COC(=O)COC(=O)[N]CBr + [H] (hydrogen atom); 460.4
C-N: COC(=O)CO[C]=O + [NH]CBr; 431.5
C-O: COC(=O)C[O] + O=[C]NCBr; 429.7
C-O: C[O] (methoxy radical) + O=[C]COC(=O)NCBr; 421.1
C-H: [CH2]OC(=O)COC(=O)NCBr + [H] (hydrogen atom); 418.5
C-H: COC(=O)COC(=O)N[CH]Br + [H] (hydrogen atom); 403.3
C-N: COC(=O)COC([NH])=O + [CH2]Br; 403.3
C-H: COC(=O)[CH]OC(=O)NCBr + [H] (hydrogen atom); 394.8
C-C: CO[C]=O + [CH2]OC(=O)NCBr; 380.4
C-O: [CH3] (methyl radical) + [O]C(=O)COC(=O)NCBr; 375.3
C-O: [CH2]C(=O)OC + [O]C(=O)NCBr; 354.0
C-Br: [CH2]NC(=O)OCC(=O)OC + [Br] (bromine atom); 271.6

### COC(=O)COC(=O)NCC#N

C-C: [CH2]NC(=O)OCC(=O)OC + [C]#N; 462.3
N-H: COC(=O)COC(=O)[N]CC#N + [H] (hydrogen atom); 455.1
C-N: COC(=O)CO[C]=O + N#CC[NH]; 431.3
C-O: COC(=O)C[O] + N#CCN[C]=O; 429.1
C-O: C[O] (methoxy radical) + N#CCNC(=O)OC[C]=O; 421.7
C-H: [CH2]OC(=O)COC(=O)NCC#N + [H] (hydrogen atom); 418.6
C-H: COC(=O)[CH]OC(=O)NCC#N + [H] (hydrogen atom); 390.9
C-C: CO[C]=O + [CH2]OC(=O)NCC#N; 382.6
C-O: [CH3] (methyl radical) + N#CCNC(=O)OCC([O])=O; 377.4
C-N: COC(=O)COC([NH])=O + [CH2]C#N; 358.0
C-O: [CH2]C(=O)OC + N#CCNC([O])=O; 357.1
C-H: COC(=O)COC(=O)N[CH]C#N + [H] (hydrogen atom); 355.8